Calculated dissociation curves of N=C[C@@H]1CO1 and Fc1ccccc1, N···C (gas phase, molecules kept rigid in the shapes that they have in contact, zero with the same shapes far apart, ±0.4 kJ/mol):

| distance (Å) | energy (kJ/mol) |
| --- | --- |
| 2.96 | -6.9 |
| 3.16 | -12.8 |
| 3.36 | -14.1 |
| 3.56 | -13.4 |
| 3.76 | -11.9 |
| 4.06 | -9.3 |
| 4.36 | -7.1 |
| 4.86 | -4.5 |
| 5.36 | -2.9 |
| 6.36 | -1.3 |
| 7.36 | -0.7 |
| 9.36 | -0.3 |